Bond lengths and angles, calculated (isolated molecules, atoms numbered as in the SMILES, hydrogens last)

**C1CCc2snnc2C1**

bond    length (Å)
C1-C2   1.527
C2-C3   1.530
C3-C4   1.498
C4:S5   1.692
S5:N6   1.691
N6:N7   1.285
N7:C8   1.367
C8-C9   1.495
C9-C1   1.528
C8:C4   1.371
C1-H10  1.089
C1-H11  1.093
C2-H12  1.090
C2-H13  1.093
C3-H14  1.092
C3-H15  1.090
C9-H16  1.093
C9-H17  1.089

angle     value (degrees)
C2-C1-C9  111.1
C1-C2-C3  111.2
C2-C3-C4  109.5
C3-C4-S5  128.3
C3-C4-C8  124.4
S5-C4-C8  107.4
C4-S5-N6  93.1
S5-N6-N7  111.1
N6-N7-C8  114.2
N7-C8-C9  122.2
N7-C8-C4  114.2
C9-C8-C4  123.6
C8-C9-C1  109.9

**C1CN[C@@H](C[C@@H]2CCC[C@@]34NCCC[C@@H]3CNC[C@H]4N2)C1**

bond     length (Å)
C1-C2    1.550
C2-N3    1.467
N3-C4    1.467
C4-C5    1.514
C5-C6    1.528
C6-C7    1.535
C7-C8    1.528
C8-C9    1.529
C9-C10   1.539
C10-N11  1.474
N11-C12  1.463
C12-C13  1.526
C13-C14  1.527
C14-C15  1.532
C15-C16  1.531
C16-N17  1.455
N17-C18  1.454
C18-C19  1.532
C19-N20  1.466
C4-C21   1.533
C21-C1   1.540
N20-C6   1.469
C15-C10  1.551
C19-C10  1.547
C1-H22   1.089
C1-H23   1.089
C2-H24   1.088
C2-H25   1.090
N3-H26   1.016
C4-H27   1.093
C5-H28   1.095
C5-H29   1.092
C6-H30   1.094
C7-H31   1.093
C7-H32   1.095
C8-H33   1.091
C8-H34   1.092
C9-H35   1.094
C9-H36   1.088
N11-H37  1.012
C12-H38  1.092
C12-H39  1.090
C13-H40  1.092
C13-H41  1.092
C14-H42  1.093
C14-H43  1.092
C15-H44  1.098
C16-H45  1.093
C16-H46  1.092
N17-H47  1.014
C18-H48  1.094
C18-H49  1.088
C19-H50  1.090
N20-H51  1.012
C21-H52  1.089
C21-H53  1.094

angle       value (degrees)
C2-C1-C21   104.2
C1-C2-N3    107.4
C2-N3-C4    104.3
N3-C4-C5    111.3
N3-C4-C21   105.2
C5-C4-C21   115.0
C4-C5-C6    114.4
C5-C6-C7    110.6
C5-C6-N20   111.6
C7-C6-N20   115.3
C6-C7-C8    115.6
C7-C8-C9    112.3
C8-C9-C10   116.0
C9-C10-N11  107.9

**C1CN[C@@H](C[C@@H]2CCC[C@]34NCCC[C@@H]3CNC[C@@H]4N2)C1**

bond     length (Å)
C1-C2    1.533
C2-N3    1.457
N3-C4    1.461
C4-C5    1.517
C5-C6    1.527
C6-C7    1.554
C7-C8    1.524
C8-C9    1.532
C9-C10   1.537
C10-N11  1.477
N11-C12  1.463
C12-C13  1.527
C13-C14  1.525
C14-C15  1.524
C15-C16  1.523
C16-N17  1.458
N17-C18  1.452
C18-C19  1.536
C19-N20  1.460
C4-C21   1.534
C21-C1   1.545
N20-C6   1.461
C15-C10  1.552
C19-C10  1.546
C1-H22   1.088
C1-H23   1.088
C2-H24   1.100
C2-H25   1.089
N3-H26   1.012
C4-H27   1.104
C5-H28   1.096
C5-H29   1.094
C6-H30   1.089
C7-H31   1.090
C7-H32   1.093
C8-H33   1.092
C8-H34   1.092
C9-H35   1.089
C9-H36   1.091
N11-H37  1.015
C12-H38  1.091
C12-H39  1.090
C13-H40  1.092
C13-H41  1.094
C14-H42  1.093
C14-H43  1.092
C15-H44  1.101
C16-H45  1.093
C16-H46  1.091
N17-H47  1.013
C18-H48  1.095
C18-H49  1.091
C19-H50  1.101
N20-H51  1.012
C21-H52  1.090
C21-H53  1.089

angle       value (degrees)
C2-C1-C21   103.9
C1-C2-N3    102.5
C2-N3-C4    104.4
N3-C4-C5    113.3
N3-C4-C21   101.9
C5-C4-C21   113.8
C4-C5-C6    115.5
C5-C6-C7    109.7
C5-C6-N20   108.8
C7-C6-N20   114.8
C6-C7-C8    114.2
C7-C8-C9    115.9
C8-C9-C10   117.2
C9-C10-N11  109.0

**C1CN[C@@H](S[C@H]2CCSCCO2)OC1**

bond     length (Å)
C1-C2    1.520
C2-N3    1.462
N3-C4    1.446
C4-S5    1.800
S5-C6    1.825
C6-C7    1.529
C7-C8    1.527
C8-S9    1.809
S9-C10   1.805
C10-C11  1.516
C11-O12  1.423
C4-O13   1.404
O13-C14  1.424
C14-C1   1.517
O12-C6   1.401
C1-H15   1.090
C1-H16   1.091
C2-H17   1.101
C2-H18   1.089
N3-H19   1.011
C4-H20   1.104
C6-H21   1.090
C7-H22   1.091
C7-H23   1.092
C8-H24   1.090
C8-H25   1.089
C10-H26  1.090
C10-H27  1.091
C11-H28  1.090
C11-H29  1.091
C14-H30  1.087
C14-H31  1.098

angle       value (degrees)
C2-C1-C14   108.9
C1-C2-N3    108.3
C2-N3-C4    110.7
N3-C4-S5    108.4
N3-C4-O13   110.0
S5-C4-O13   109.4
C4-S5-C6    98.6
S5-C6-C7    107.1
S5-C6-O12   113.4
C7-C6-O12   115.0
C6-C7-C8    112.7
C7-C8-S9    114.1
C8-S9-C10   102.2
S9-C10-C11  114.9